Enthalpies of isomers (calculated, gas phase, 298.15 K, machine-learned potential, ±1.4 kJ/mol)

**C9H17N**

isomer: relative enthalpy (kJ/mol)
- NC[C@H]1CC[C@@H]1C1CCC1: 0.0
- NC[C@H]1CC[C@H]1C1CCC1: 4.3

**C3H5ClN2O**

- NC(=O)/C=N/CCl: 38.8
- C=CNC(=O)NCl: 123.3
- NCC(=O)/N=C\Cl: 77.8
- N=C(Cl)CC(N)=O: 0.0

**C20H36N2O2**

- CN[C@]1(OC[C@H]2CCCCC[C@H]3N[C@H]4CCC[C@@H]4C[C@@H]23)C[C@@H]1OC: 30.8
- CN[C@]1(OC[C@H]2CCCCC[C@@H]3N[C@H]4CCC[C@@H]4C[C@@H]23)C[C@@H]1OC: 14.2
- CN[C@]1(OC[C@H]2CCCCC[C@H]3N[C@@H]4CCC[C@H]4C[C@@H]23)C[C@H]1OC: 0.0
- CN[C@]1(OC[C@H]2CCCCC[C@H]3N[C@H]4CCC[C@H]4C[C@H]23)C[C@@H]1OC: 0.2